Calculated bonds broken and formed (isolated molecules, 298.15 K, bond dissociation enthalpies in kJ/mol, ±2 kJ/mol)

Sc1cccc(CCBr)c1 + methane (C) -> Cc1cccc(CCBr)c1 + hydrogen sulfide (S): ΔH -7.6 kJ/mol
  broken: C-S in Sc1cccc(CCBr)c1 367.0, C-H in methane (C) 438.0
  formed: C-C in Cc1cccc(CCBr)c1 432.1, S-H in hydrogen sulfide (S) 380.5

C#CCCc1cccc(Br)c1 + ammonia (N) -> Nc1cccc(Br)c1 + ethylacetylene (C#CCC): ΔH 17.7 kJ/mol
  broken: C-C in C#CCCc1cccc(Br)c1 434.4, N-H in ammonia (N) 448.6
  formed: C-N in Nc1cccc(Br)c1 437.1, C-H in ethylacetylene (C#CCC) 428.2

C#CCCc1cccc(C#C)c1 + chlorine (ClCl) -> hydrogen chloride (Cl) + C#CCCc1cc(C#C)ccc1Cl: ΔH -124.1 kJ/mol
  broken: H-C in C#CCCc1cccc(C#C)c1 472.2, Cl-Cl in chlorine (ClCl) 242.0
  formed: H-Cl in hydrogen chloride (Cl) 431.1, C-Cl in C#CCCc1cc(C#C)ccc1Cl 407.2

C#CCCc1cccc(C=C)c1 + hydrogen chloride (Cl) -> C#CCCc1cc(C=C)ccc1Cl + hydrogen ([H][H]): ΔH 58.4 kJ/mol
  broken: C-H in C#CCCc1cccc(C=C)c1 472.5, Cl-H in hydrogen chloride (Cl) 431.1
  formed: C-Cl in C#CCCc1cc(C=C)ccc1Cl 409.8, H-H in hydrogen ([H][H]) 435.4